**Reaction enthalpies from bond strengths (computed, gas phase, 298.15 K, bond dissociation enthalpies in kJ/mol, ±2 kJ/mol)**

C=CCC(=O)OC[N+](=O)[O-] + S (hydrogen sulfide) → O=[N+]([O-])CS + C=CCC(=O)O: ΔH -12.4 kJ/mol
  broken: C-O in C=CCC(=O)OC[N+](=O)[O-] 368.2, S-H in S (hydrogen sulfide) 380.5
  formed: C-S in O=[N+]([O-])CS 301.7, O-H in C=CCC(=O)O 459.4